Calculated electron affinities of radicals (gas phase, 298.15 K, ±0.5 kcal/mol)

radical	anion	electron affinity (kcal/mol)
[CH2]S(=O)(=O)c1cccc(C(=O)CC2OCCCS2)c1	[CH2-]S(=O)(=O)c1cccc(C(=O)CC2OCCCS2)c1	58.8
CS(=O)(=O)c1cccc(C(=O)[CH]C2OCCCS2)c1	CS(=O)(=O)c1cccc(C(=O)[CH-]C2OCCCS2)c1	63.7
CN=C[N]C(C)=O	CN=C[N-]C(C)=O	70.5
[CH2]C(=O)NC=NC	[CH2-]C(=O)NC=NC	47.3
N#C[CH]CC(=O)C=CS	N#C[CH-]CC(=O)C=CS	48.0
N#CCCC(=O)C=C[S]	N#CCCC(=O)C=C[S-]	72.0
[CH2]C(=O)CC1C=CC(C)C=C1	[CH2-]C(=O)CC1C=CC(C)C=C1	46.6
CC(=O)[CH]C1C=CC(C)C=C1	CC(=O)[CH-]C1C=CC(C)C=C1	45.0
COC(=O)C1(C)CC(N)(OC)C(C[O])CS1	COC(=O)C1(C)CC(N)(OC)C(C[O-])CS1	53.1
C[C](C=O)CCF	C[C-](C=O)CCF	41.6
C=C[CH]C(=O)CC(O)[N+](=O)[O-]	C=C[CH-]C(=O)CC(O)[N+](=O)[O-]	64.3
C=CCC(=O)[CH]C(O)[N+](=O)[O-]	C=CCC(=O)[CH-]C(O)[N+](=O)[O-]	73.0